**Enthalpies of isomers (calculated, isolated molecules, 298.15 K)**

C5H9NO3 (±0.4 kcal/mol)

| isomer | relative enthalpy (kcal/mol) |
| --- | --- |
| NC(=O)C[C@@H](O)CC=O | 0.0 |
| C/N=C(\CC(=O)O)OC | 11.9 |
| CC(=O)O/N=C/CCO | 43.1 |
| CC/C=N/OC(=O)CO | 44.9 |
| COC/C=N\OC(C)=O | 56.4 |
| C/C=N/OC(=O)COC | 57.7 |
| C=NOC(=O)CCOC | 60.2 |
| COOC[C@@H](O)CC#N | 85.3 |

C11H13FOS (±0.6 kcal/mol)

| isomer | relative enthalpy (kcal/mol) |
| --- | --- |
| O=C(CCc1ccccc1)SCCF | 0.0 |
| CC(=O)CCSCc1ccc(F)cc1 | 4.4 |
| Cc1ccc(COC(=S)CCF)cc1 | 13.4 |
| C#Cc1c(C(C)(C)CCO)csc1F | 56.3 |

C6H7NOS (±0.19 kcal/mol)

| isomer | relative enthalpy (kcal/mol) |
| --- | --- |
| N#CCCC(=O)/C=C\S | 0.0 |
| N#CCCC(=O)/C=C/S | 1.8 |

C7H13NO3 (±0.5 kcal/mol)

| isomer | relative enthalpy (kcal/mol) |
| --- | --- |
| CC[C@@H](CC(N)=O)OC(C)=O | 0.0 |
| COC(=O)C(C)(C)CC(N)=O | 2.6 |
| COC(=O)CC(C)(C)C(N)=O | 3.5 |
| CC(=O)CC[C@@H](N)OC(C)=O | 11.8 |

C11H18O2 (±0.6 kcal/mol)

| isomer | relative enthalpy (kcal/mol) |
| --- | --- |
| CC(C)(C)C[C@@H](CO)c1ccco1 | 0.0 |
| C=CCCC(=O)O[C@@H](C=C)C(C)C | 5.7 |
| CC(=O)C[C@H]1CC[C@H]([C@@H]2CO2)CC1 | 11.2 |

C12H18N4 (±0.3 kcal/mol)

| isomer | relative enthalpy (kcal/mol) |
| --- | --- |
| CCc1cnncc1/C=N/[C@@H]1CCCNC1 | 0.0 |
| CCc1cnncc1/C=N\[C@@H]1CCCNC1 | 5.4 |

C14H18N2 (±0.3 kcal/mol)

| isomer | relative enthalpy (kcal/mol) |
| --- | --- |
| C=C[C@@H](N/C=C\C1CC1)c1ccc(N)cc1 | 0.0 |
| C=C[C@@H](N/C=C/C1CC1)c1ccc(N)cc1 | 0.4 |

C9H15N3O4S (±0.3 kcal/mol)

| isomer | relative enthalpy (kcal/mol) |
| --- | --- |
| CN[C@@]1(C(=O)OC)[C@H](C#N)CC[C@@H]1S(N)(=O)=O | 0.0 |
| CN[C@@]1(C(=O)OC)[C@@H](C#N)CC[C@@H]1S(N)(=O)=O | 0.6 |
| CN[C@@]1(C(=O)OC)[C@H](C#N)CC[C@H]1S(N)(=O)=O | 1.3 |
| CN[C@]1(C(=O)OC)[C@H](C#N)CC[C@@H]1S(N)(=O)=O | 2.3 |